**Deprotonation enthalpies, computed (isolated molecules, 298.15 K, ±2 kJ/mol)**

CCC1CCCC(OC)N1

ion formed,atom,deprotonation enthalpy (kJ/mol)
CCC1CCCC(OC)[N-]1,N,1592.0

CCC(=O)Nc1cccc(N)c1

ion formed,atom,deprotonation enthalpy (kJ/mol)
CCC(=O)[N-]c1cccc(N)c1,N,1464.6
CCC(=O)Nc1cccc([NH-])c1,N,1508.8
C[CH-]C(=O)Nc1cccc(N)c1,C,1541.3

CN(C)c1cccc(CN)c1C(C)(C)C

ion formed,atom,deprotonation enthalpy (kJ/mol)
CN(C)c1cccc(C[NH-])c1C(C)(C)C,N,1618.0

NC(=O)c1ccnc(N)c1

ion formed,atom,deprotonation enthalpy (kJ/mol)
[NH-]C(=O)c1ccnc(N)c1,N,1464.8
[NH-]c1cc(C(N)=O)ccn1,N,1488.6

NC(=O)c1ccc2ccc(CO)cc2n1

ion formed,atom,deprotonation enthalpy (kJ/mol)
[NH-]C(=O)c1ccc2ccc(CO)cc2n1,N,1497.5
NC(=O)c1ccc2ccc(C[O-])cc2n1,O,1511.6

N#CC1CCN(O)C(=O)C1

ion formed,atom,deprotonation enthalpy (kJ/mol)
N#CC1CCN([O-])C(=O)C1,O,1473.7
N#CC1[CH-]C(=O)N(O)CC1,C,1477.5
N#C[C-]1CCN(O)C(=O)C1,C,1505.9

O=C1CC(CO)CN1Br

ion formed,atom,deprotonation enthalpy (kJ/mol)
O=C1[CH-]C(CO)CN1Br,C,1501.8
O=C1CC(C[O-])CN1Br,O,1514.7